# Heats of reaction, calculated (gas phase, 298.15 K, from a machine-learned potential, ±0.7 kcal/mol)

reaction	type	reaction enthalpy (kcal/mol)	ΔG (kcal/mol)
NCC(CCl)c1ccncc1 + Cl (hydrogen chloride) ⇌ CC(CN)c1ccncc1 + ClCl (chlorine)	reverse of the chlorination of a saturated carbon	27.8	27.0
CC(C)c1ccncc1 + CN (methylamine) ⇌ CC(CN)c1ccncc1 + C (methane)	reverse of the exchange of groups with methane	-5.3	-3.3
CC(CN)c1ccncc1[N+](=O)[O-] + O (water) ⇌ CC(CN)c1ccncc1 + O[N+](=O)[O-] (nitric acid)	reverse of the nitration of the aromatic ring with nitric acid	25.7	24.0
CC(CN)c1ccnc(Cl)c1 + Cl (hydrogen chloride) ⇌ CC(CN)c1ccncc1 + ClCl (chlorine)	reverse of the chlorination of the aromatic ring	31.1	30.5
CC (ethane) + NCCc1ccncc1 ⇌ CC(CN)c1ccncc1 + C (methane)	reverse of the exchange of groups with methane	-3.8	-2.8
CC(c1ccncc1)C(N)Cl + Cl (hydrogen chloride) ⇌ CC(CN)c1ccncc1 + ClCl (chlorine)	reverse of the chlorination of a saturated carbon	35.4	34.3
CC(CN)c1ccnc([N+](=O)[O-])c1 + O (water) ⇌ CC(CN)c1ccncc1 + O[N+](=O)[O-] (nitric acid)	reverse of the nitration of the aromatic ring with nitric acid	29.3	27.9
CC(CN)c1ccncc1Cl + Cl (hydrogen chloride) ⇌ CC(CN)c1ccncc1 + ClCl (chlorine)	reverse of the chlorination of the aromatic ring	28.5	27.7